Distorted molecules, calculated forces (kJ/mol/Å, ±0.9) and positions (Å). Atoms in the order of the SMILES, hydrogens last

## C(=C(\c1ccccc1)C1CC1)/C1CCC1

Energy above the relaxed shape: 61.3 kJ/mol

Forces:
C1 -116.0 153.9 17.0
C2 234.8 -16.9 -70.8
C3 -97.9 6.6 -33.1
C4 61.9 80.0 21.2
C5 127.7 19.8 56.2
C6 -39.8 179.9 -2.8
C7 113.0 -87.0 -32.0
C8 90.0 64.5 98.9
C9 -193.0 -268.2 95.0
C10 78.1 -63.7 2.6
C11 -147.8 145.6 -235.5
C12 165.5 -148.1 45.5
C13 -20.3 157.0 -75.6
C14 248.7 97.4 48.4
C15 -162.3 -49.6 -65.9
H16 -21.3 14.7 -14.0
H17 -99.9 -0.1 -47.8
H18 -56.8 -76.3 -23.7
H19 37.6 -80.5 21.4
H20 -131.5 2.7 -28.9
H21 -19.4 -63.3 -20.4
H22 69.6 91.8 118.4
H23 49.5 8.1 0.5
H24 5.7 -22.3 2.0
H25 38.1 20.9 58.1
H26 4.4 14.0 2.9
H27 -52.2 -49.4 -4.8
H28 -41.6 -89.9 -10.8
H29 1.3 -14.6 7.9
H30 -39.0 -97.0 -9.9
H31 -161.9 -18.4 -18.8
H32 39.0 -12.2 -11.5
H33 35.6 100.5 110.2

Positions:
C1 -0.912 0.144 0.217
C2 0.394 -0.037 0.248
C3 0.979 -1.388 0.542
C4 0.269 -2.578 0.277
C5 0.782 -3.814 0.576
C6 2.048 -3.928 1.177
C7 2.750 -2.740 1.474
C8 2.234 -1.505 1.089
C9 1.426 1.073 -0.108
C10 2.412 0.825 -1.192
C11 1.319 1.778 -1.357
C12 -1.613 1.490 -0.060
C13 -2.565 1.498 -1.238
C14 -3.530 2.397 -0.412
C15 -2.774 1.837 0.841
H16 -1.539 -0.692 0.512
H17 -0.666 -2.500 -0.198
H18 0.249 -4.692 0.338
H19 2.455 -4.873 1.405
H20 3.799 -2.792 1.881
H21 2.792 -0.582 1.319
H22 1.728 1.601 0.734
H23 3.396 1.208 -1.049
H24 2.338 -0.097 -1.738
H25 0.530 1.484 -2.071
H26 1.543 2.831 -1.390
H27 -0.868 2.312 -0.098
H28 -2.975 0.535 -1.412
H29 -2.206 1.912 -2.184
H30 -3.263 3.484 -0.527
H31 -4.558 2.248 -0.465
H32 -3.339 0.967 1.198
H33 -2.631 2.464 1.666

Bond to hydrogen, length, relaxed length, force on H away from its neighbour:
C1–H16 1.086 1.086 -2.8
C4–H17 1.052 1.082 110.4
C5–H18 1.054 1.082 97.6
C6–H19 1.054 1.080 91.3
C7–H20 1.126 1.080 -133.0
C8–H21 1.103 1.081 -67.0
C9–H22 1.039 1.084 162.9
C10–H23 1.066 1.080 48.7
C10–H24 1.074 1.081 17.7
C11–H25 1.104 1.081 -70.4
C11–H26 1.077 1.081 14.5
C12–H27 1.110 1.088 -71.5
C13–H28 1.061 1.091 99.4
C13–H29 1.093 1.088 -11.9
C14–H30 1.125 1.089 -101.9
C14–H31 1.040 1.087 163.6
C15–H32 1.097 1.091 -14.2
C15–H33 1.046 1.088 152.0

## O[C@@H](Cc1cccs1)[C@H](O)c1ccncc1

Energy above the relaxed shape: 348.8 kJ/mol

Forces:
O1 7.7 -14.1 -0.2
C2 -49.5 -51.6 -20.8
C3 -154.6 -884.1 125.4
C4 632.0 1314.7 -579.6
C5 -230.0 -35.6 226.7
C6 26.1 -226.7 -30.8
C7 -42.0 -61.8 47.0
S8 -168.9 106.3 188.7
C9 -2.6 -3.8 1.7
O10 -5.5 3.9 -2.8
C11 0.8 2.6 -2.2
C12 3.2 -1.4 0.5
C13 -3.6 1.6 0.3
N14 1.3 -0.4 -1.0
C15 -2.9 1.4 -1.8
C16 2.5 -0.7 0.8
H17 0.5 3.7 -4.1
H18 7.7 8.3 3.3
H19 12.0 46.4 -3.3
H20 -22.2 -157.0 25.1
H21 -3.1 -29.5 10.7
H22 5.1 -5.1 -4.3
H23 -18.3 -12.0 18.0
H24 0.5 0.0 -0.3
H25 3.7 -4.6 -0.4
H26 -0.3 -0.2 1.4
H27 0.9 -0.4 0.8
H28 -0.5 0.3 1.2
H29 -0.2 0.1 0.3

Positions:
O1 -2.363 0.858 0.016
C2 -1.132 0.198 -0.239
C3 -0.012 0.699 0.674
C4 -0.021 1.976 0.788
C5 1.051 2.807 -0.364
C6 0.991 4.225 -0.263
C7 0.117 4.644 0.697
S8 -0.627 3.317 1.485
C9 -1.452 -1.284 -0.019
O10 -1.953 -1.481 1.285
C11 -0.243 -2.150 -0.226
C12 0.404 -2.771 0.834
C13 1.544 -3.525 0.574
N14 2.069 -3.692 -0.641
C15 1.434 -3.096 -1.654
C16 0.287 -2.328 -1.502
H17 -2.206 1.807 0.046
H18 -0.836 0.344 -1.284
H19 0.906 0.167 0.422
H20 -0.265 0.450 1.704
H21 1.688 2.274 -1.054
H22 1.574 4.900 -0.870
H23 -0.120 5.652 0.991
H24 -2.214 -1.556 -0.759
H25 -2.629 -0.806 1.410
H26 0.021 -2.673 1.838
H27 2.062 -4.020 1.385
H28 1.862 -3.245 -2.637
H29 -0.184 -1.884 -2.369

Bond to hydrogen, length, relaxed length, force on H away from its neighbour:
O1–H17 0.962 0.962 3.6
C2–H18 1.096 1.096 0.0
C3–H19 1.091 1.091 -11.8
C3–H20 1.089 1.089 64.8
C5–H21 1.080 1.080 5.9
C6–H22 1.079 1.079 2.0
C7–H23 1.076 1.076 -2.3
C9–H24 1.096 1.096 -0.1
O10–H25 0.963 0.963 -5.9
C12–H26 1.079 1.079 1.4
C13–H27 1.082 1.082 1.2
C15–H28 1.082 1.082 -1.3
C16–H29 1.082 1.082 -0.1

## C#C/C=N/C(=O)COC(C)=O

Energy above the relaxed shape: 156.9 kJ/mol

Forces:
C1 -25.6 309.9 -25.4
C2 -24.7 -666.8 72.7
C3 -251.7 73.1 341.5
N4 223.2 283.8 -306.0
C5 220.6 -215.6 140.7
O6 -253.5 122.2 -70.2
C7 54.6 127.7 -172.1
O8 -37.0 31.2 112.0
C9 -81.0 -900.0 312.2
C10 -473.9 220.8 281.3
O11 170.3 453.1 -435.4
H12 27.3 131.0 -21.9
H13 28.9 -45.0 -87.0
H14 -11.2 -14.8 69.4
H15 21.9 -55.9 55.6
H16 104.8 19.7 19.2
H17 233.7 179.1 -120.8
H18 73.5 -53.3 -165.9

Positions:
C1 -0.986 -4.946 0.286
C2 -0.952 -3.695 0.135
C3 -0.895 -2.331 -0.057
N4 -0.090 -1.826 -0.827
C5 -0.206 -0.377 -0.951
O6 -1.206 0.189 -1.143
C7 1.121 0.291 -0.806
O8 0.992 1.722 -0.704
C9 0.519 2.156 0.499
C10 0.353 3.523 0.619
O11 0.179 1.238 1.425
H12 -1.129 -6.027 0.453
H13 -1.531 -1.717 0.647
H14 1.637 0.175 -1.785
H15 1.730 -0.061 -0.009
H16 -0.589 3.736 0.036
H17 1.139 4.082 0.330
H18 0.041 3.790 1.700

Bond to hydrogen, length, relaxed length, force on H away from its neighbour:
C1–H12 1.103 1.062 -135.2
C3–H13 1.130 1.090 -94.9
C7–H14 1.113 1.088 -64.7
C7–H15 1.063 1.088 72.7
C10–H16 1.128 1.089 -93.7
C10–H17 1.007 1.087 316.5
C10–H18 1.156 1.083 -187.2

## N[C@H](Cl)CCO

Energy above the relaxed shape: 157.2 kJ/mol

Forces:
N1 46.8 -516.0 -75.5
C2 242.1 116.7 84.6
Cl3 -44.3 -5.7 -49.4
C4 18.0 -621.4 -33.0
C5 279.8 507.8 153.0
O6 -745.8 -564.0 -143.9
H7 76.1 141.2 64.7
H8 -158.5 256.7 -21.5
H9 -111.7 221.5 46.0
H10 33.4 62.8 -47.0
H11 -107.5 216.6 -29.6
H12 -257.0 -253.6 -19.9
H13 -6.7 -110.2 -88.3
H14 735.4 547.5 159.8

Positions:
N1 1.437 0.696 -0.167
C2 0.370 0.528 0.759
Cl3 1.067 0.365 2.510
C4 -0.600 -0.500 0.513
C5 -1.289 -0.480 -0.880
O6 -0.411 -0.585 -1.971
H7 2.050 1.433 0.004
H8 2.052 -0.235 -0.145
H9 -0.102 1.441 0.780
H10 -1.349 -0.622 1.321
H11 -0.020 -1.570 0.609
H12 -2.023 -1.147 -0.981
H13 -1.726 0.577 -0.793
H14 0.254 -0.094 -1.819

Bond to hydrogen, length, relaxed length, force on H away from its neighbour:
N1–H7 0.974 1.011 166.1
N1–H8 1.116 1.013 -301.9
C2–H9 1.028 1.086 248.9
C4–H10 1.108 1.089 -63.7
C4–H11 1.221 1.090 -243.2
C5–H12 0.997 1.088 360.9
C5–H13 1.147 1.098 -105.7
O6–H14 0.840 0.964 930.6

## N#Cc1ccc([C@H](CC=O)CC(N)=O)cc1

Energy above the relaxed shape: 48.0 kJ/mol

Forces:
N1 0.0 376.9 125.5
C2 -35.3 -433.3 -133.3
C3 49.2 -0.6 3.2
C4 74.1 143.3 7.3
C5 62.1 -191.9 -79.1
C6 -107.0 90.8 50.6
C7 -52.7 -34.0 107.5
C8 108.8 -11.5 -171.0
C9 41.5 46.6 -19.0
O10 -60.2 29.2 48.3
C11 40.9 -35.9 -63.0
C12 -35.2 327.7 -202.9
N13 194.7 -337.4 219.5
O14 36.7 -13.2 1.1
C15 90.9 17.1 -4.7
C16 -31.8 -113.7 -60.8
H17 -70.7 13.3 33.7
H18 53.6 35.0 2.3
H19 45.6 -17.7 -26.4
H20 -68.1 2.6 17.2
H21 -5.3 6.8 89.2
H22 -3.7 -29.1 -1.3
H23 -37.8 2.4 13.0
H24 -9.7 -2.3 12.7
H25 -141.8 76.8 -45.5
H26 -43.4 -21.6 19.9
H27 -108.8 68.9 50.7
H28 13.6 4.8 5.3

Positions:
N1 -0.279 -5.221 -2.445
C2 -0.305 -4.091 -2.040
C3 -0.397 -2.784 -1.495
C4 0.765 -2.041 -1.437
C5 0.707 -0.711 -0.920
C6 -0.472 -0.201 -0.474
C7 -0.563 1.188 0.122
C8 0.241 2.213 -0.619
C9 -0.111 3.612 -0.289
O10 -0.976 3.911 0.488
C11 -0.191 1.139 1.649
C12 1.198 0.558 1.880
N13 1.284 -0.487 2.621
O14 2.167 1.118 1.380
C15 -1.631 -0.985 -0.530
C16 -1.597 -2.252 -1.012
H17 1.720 -2.423 -1.838
H18 1.601 -0.138 -0.878
H19 -1.621 1.513 0.140
H20 1.342 2.097 -0.497
H21 0.105 2.109 -1.737
H22 0.471 4.417 -0.790
H23 -0.920 0.533 2.169
H24 -0.194 2.156 2.031
H25 2.218 -0.911 2.835
H26 0.483 -0.948 2.977
H27 -2.557 -0.609 -0.222
H28 -2.504 -2.843 -1.082

Bond to hydrogen, length, relaxed length, force on H away from its neighbour:
C4–H17 1.104 1.081 -78.0
C5–H18 1.063 1.080 64.1
C7–H19 1.107 1.090 -49.2
C8–H20 1.114 1.091 -65.7
C8–H21 1.131 1.095 -88.2
C9–H22 1.113 1.104 -22.4
C11–H23 1.081 1.091 30.4
C11–H24 1.086 1.091 2.3
N13–H25 1.048 1.004 -166.8
N13–H26 0.990 1.001 52.3
C15–H27 1.046 1.083 136.0
C16–H28 1.085 1.080 -14.3

## O=C/C=C(/O)CC1CC1

Energy above the relaxed shape: 115.7 kJ/mol

Forces:
O1 -115.5 95.6 -399.9
C2 108.9 144.7 237.2
C3 -206.8 210.4 57.5
C4 181.8 -297.3 97.4
O5 -119.3 182.2 -57.1
C6 -7.2 -237.6 -506.4
C7 -176.0 105.9 14.2
C8 316.4 -198.4 218.8
C9 97.2 -179.6 -133.1
H10 24.0 -168.1 76.0
H11 2.6 -26.2 60.8
H12 147.5 -176.2 13.8
H13 47.3 290.1 399.8
H14 -2.5 -33.8 -19.8
H15 10.3 -7.5 -2.0
H16 -212.1 42.3 -45.5
H17 13.7 94.8 -103.8
H18 -117.9 71.6 93.4
H19 7.7 87.1 -1.3

Positions:
O1 -1.778 1.920 1.978
C2 -2.052 2.334 0.793
C3 -1.572 1.872 -0.515
C4 -0.732 0.896 -0.673
O5 -0.409 0.480 -1.900
C6 -0.147 0.057 0.487
C7 1.199 -0.588 0.105
C8 1.535 -1.838 0.768
C9 1.188 -1.873 -0.680
H10 -2.559 3.379 0.630
H11 -1.928 2.405 -1.410
H12 0.157 -0.245 -1.828
H13 -0.103 0.559 1.323
H14 -0.881 -0.715 0.710
H15 1.989 0.119 -0.102
H16 2.668 -2.013 1.000
H17 0.941 -2.372 1.554
H18 2.043 -2.152 -1.378
H19 0.294 -2.471 -0.906

Bond to hydrogen, length, relaxed length, force on H away from its neighbour:
C2–H10 1.173 1.102 -170.7
C3–H11 1.101 1.081 -63.0
O5–H12 0.923 0.965 230.0
C6–H13 0.976 1.086 493.7
C6–H14 1.088 1.096 21.6
C7–H15 1.080 1.083 3.0
C8–H16 1.170 1.079 -220.8
C8–H17 1.121 1.079 -125.2
C9–H18 1.138 1.079 -163.4
C9–H19 1.099 1.082 -53.4